Computed reaction energies (gas phase, 298.15 K, from a machine-learned potential, ±3 kJ/mol)

reaction	type	reaction enthalpy (kJ/mol)	ΔG (kJ/mol)	log10 K
COP(OC)OCC1CCC1 + [H][H] (hydrogen) = CCCCCOP(OC)OC	opening of the four-membered ring with hydrogen	-141.5	-110.0	19.3
COP(OC)OCC1CCC1 + ClCl (chlorine) = COP(OC)OCC1CC(Cl)C1 + Cl (hydrogen chloride)	chlorination of a saturated carbon	-134.9	-132.3	23.2
COP(OC)OCC1CCC1 + [H][H] (hydrogen) = CCC(C)COP(OC)OC	opening of the four-membered ring with hydrogen	-147.0	-117.3	20.5
COP(OC)OCC1CCC1 + C (methane) = CC1CCC1 (methylcyclobutane) + COP(OC)OC (trimethyl phosphite)	exchange of groups with methane	26.3	13.6	-2.4
COP(OC)OCC1CCC1 + ClCl (chlorine) = COP(OC)OCC1(Cl)CCC1 + Cl (hydrogen chloride)	chlorination of a saturated carbon	-140.4	-136.4	23.9
COCC=NOC(C)=O + ClCl (chlorine) = CC(=O)ON=CCOCCl + Cl (hydrogen chloride)	chlorination of a saturated carbon	-129.3	-129.1	22.6
COCC=NOC(C)=O + C (methane) = C=NOC(C)=O + CCOC	exchange of groups with methane	23.5	15.6	-2.7
COCC=NOC(C)=O + ClCl (chlorine) = COC(Cl)C=NOC(C)=O + Cl (hydrogen chloride)	chlorination of a saturated carbon	-132.9	-133.1	23.3
COCC=NOC(C)=O + [H][H] (hydrogen) = COCCNOC(C)=O	hydrogenation of the C=N bond	-85.5	-47.1	8.2
CN(C)C1CC(N(C)C)C(=O)O1 + ClCl (chlorine) = CN(C)C1CC(N(C)CCl)C(=O)O1 + Cl (hydrogen chloride)	chlorination of a saturated carbon	-141.2	-139.6	24.5
CN(C)C1CC(N(C)C)C(=O)O1 + ClCl (chlorine) = CN(C)C1CC(Cl)(N(C)C)C(=O)O1 + Cl (hydrogen chloride)	chlorination of a saturated carbon	-143.0	-141.9	24.9